Bond dissociation enthalpies, computed (isolated molecules, 298.15 K, ±1.8 kJ/mol)

C#CCCC(N)=S

{"bond": "C-C", "radicals_formed": "[C]#C + [CH2]CC(N)=S", "bond_dissociation_enthalpy_kj_per_mol": 526}
{"bond": "C-C", "radicals_formed": "C#C[CH2] + [CH2]C(N)=S", "bond_dissociation_enthalpy_kj_per_mol": 291}
{"bond": "C-C", "radicals_formed": "C#CC[CH2] + N[C]=S", "bond_dissociation_enthalpy_kj_per_mol": 360}
{"bond": "C-N", "radicals_formed": "C#CCC[C]=S + [NH2]", "bond_dissociation_enthalpy_kj_per_mol": 415}
{"bond": "C-H", "radicals_formed": "[C]#CCCC(N)=S + [H]", "bond_dissociation_enthalpy_kj_per_mol": 558}
{"bond": "C-H", "radicals_formed": "C#C[CH]CC(N)=S + [H]", "bond_dissociation_enthalpy_kj_per_mol": 373}
{"bond": "C-H", "radicals_formed": "C#CC[CH]C(N)=S + [H]", "bond_dissociation_enthalpy_kj_per_mol": 377}
{"bond": "N-H", "radicals_formed": "C#CCCC([NH])=S + [H]", "bond_dissociation_enthalpy_kj_per_mol": 402}

C=CCC(N)=S

{"bond": "C-C", "radicals_formed": "[CH]=C + [CH2]C(N)=S", "bond_dissociation_enthalpy_kj_per_mol": 382}
{"bond": "C-C", "radicals_formed": "[CH2]C=C + N[C]=S", "bond_dissociation_enthalpy_kj_per_mol": 296}
{"bond": "C-N", "radicals_formed": "C=CC[C]=S + [NH2]", "bond_dissociation_enthalpy_kj_per_mol": 414}
{"bond": "C-H", "radicals_formed": "[CH]=CCC(N)=S + [H]", "bond_dissociation_enthalpy_kj_per_mol": 466}
{"bond": "C-H", "radicals_formed": "C=[C]CC(N)=S + [H]", "bond_dissociation_enthalpy_kj_per_mol": 453}
{"bond": "C-H", "radicals_formed": "C=C[CH]C(N)=S + [H]", "bond_dissociation_enthalpy_kj_per_mol": 337}
{"bond": "N-H", "radicals_formed": "C=CCC([NH])=S + [H]", "bond_dissociation_enthalpy_kj_per_mol": 401}

CC(=O)CC(N)=S

{"bond": "C-C", "radicals_formed": "[CH3] + NC(=S)C[C]=O", "bond_dissociation_enthalpy_kj_per_mol": 361}
{"bond": "C-C", "radicals_formed": "C[C]=O + [CH2]C(N)=S", "bond_dissociation_enthalpy_kj_per_mol": 315}
{"bond": "C-C", "radicals_formed": "[CH2]C(C)=O + N[C]=S", "bond_dissociation_enthalpy_kj_per_mol": 337}
{"bond": "C-N", "radicals_formed": "CC(=O)C[C]=S + [NH2]", "bond_dissociation_enthalpy_kj_per_mol": 421}
{"bond": "C-H", "radicals_formed": "[CH2]C(=O)CC(N)=S + [H]", "bond_dissociation_enthalpy_kj_per_mol": 402}
{"bond": "C-H", "radicals_formed": "CC(=O)[CH]C(N)=S + [H]", "bond_dissociation_enthalpy_kj_per_mol": 353}
{"bond": "N-H", "radicals_formed": "CC(=O)CC([NH])=S + [H]", "bond_dissociation_enthalpy_kj_per_mol": 409}